**Calculated geometry and vibrations (gas phase, Å, at the energy minimum)**

O=C(O)c1ccc(Cl)c(F)c1O[C@@]1(O)CCCS1, C11H10ClFO4S

Frequencies (harmonic, cm-1): 19, 45, 62, 71, 84, 111, 134, 190, 212, 244, 261, 268, 278, 308, 320, 355, 405, 422, 435, 468, 506, 520, 546, 568, 599, 613, 621, 632, 640, 698, 708, 731, 755, 791, 840, 862, 871, 920, 928, 952, 974, 990, 1022, 1031, 1070, 1110, 1164, 1175, 1194, 1215, 1235, 1271, 1278, 1282, 1301, 1314, 1340, 1368, 1395, 1441, 1486, 1489, 1493, 1505, 1513, 1615, 1642, 1784, 3061, 3064, 3082, 3112, 3131, 3144, 3217, 3232, 3708, 3771
Zero-point energy: 5.468 eV
Entropy at 298.15 K (vibrations below 60 cm^-1 counted as 60): 542.3 J/(mol K)
Rotational constants (GHz): 0.444, 0.323, 0.214

28
O=C(O)c1ccc(Cl)c(F)c1O[C@@]1(O)CCCS1
H 0.5788 1.8359 -3.9267
Cl 3.4073 1.3708 2.6494
C -0.4615 1.6335 -2.0265
H 2.0566 0.4967 -2.5342
C 0.1131 1.0658 -3.3125
H 0.1671 -2.1214 3.5107
C -1.6655 -1.6337 1.6307
O -2.0529 -2.3530 2.6984
S 0.3746 -0.8733 -1.4864
C -0.1159 0.2688 1.1204
H -1.3269 2.2744 -2.1820
C -0.4377 -0.8500 1.8988
H -2.4110 -0.6661 -1.0033
O -0.9729 0.7959 0.2158
C 1.1370 0.0244 -2.8765
H 1.3742 -0.6932 -3.6576
C 1.9443 0.5135 2.3811
C 0.4302 -1.2623 2.9143
H -0.6775 0.5900 -3.8917
O -2.1540 0.0722 -1.5743
H -2.8271 -2.8550 2.4140
O -2.2717 -1.6843 0.5861
C 1.6178 -0.5959 3.1532
H 2.2949 -0.9196 3.9284
H 0.3008 2.1853 -1.4800
C 1.0797 0.9366 1.3853
F 1.3897 2.0025 0.6534
C -0.8916 0.4416 -1.1880

O=C(O)c1ccc(/N=C\[C@@]23NCNC[C@@H]2CN3)[nH]1, C11H15N5O2

Frequencies (harmonic, cm-1): 38, 54, 62, 85, 126, 152, 167, 186, 211, 250, 283, 313, 375, 394, 406, 442, 477, 490, 510, 547, 562, 576, 630, 647, 663, 694, 706, 738, 760, 781, 795, 815, 833, 876, 890, 896, 903, 934, 954, 974, 979, 1003, 1012, 1023, 1051, 1069, 1080, 1120, 1121, 1144, 1154, 1181, 1198, 1203, 1212, 1228, 1276, 1286, 1298, 1309, 1336, 1349, 1368, 1384, 1390, 1415, 1430, 1441, 1470, 1481, 1500, 1503, 1509, 1517, 1527, 1604, 1657, 1795, 2971, 3006, 3037, 3083, 3094, 3100, 3106, 3114, 3258, 3272, 3358, 3496, 3524, 3536, 3783
Zero-point energy: 7.411 eV
Entropy at 298.15 K (vibrations below 60 cm^-1 counted as 60): 512.0 J/(mol K)
Rotational constants (GHz): 0.751, 0.293, 0.240

33
O=C(O)c1ccc(/N=C\[C@@]23NCNC[C@@H]2CN3)[nH]1
H 1.1017 -2.0406 -1.9757
C -1.1586 -2.2471 -0.6201
C -2.6524 -1.9326 -0.6255
H -0.5982 0.2960 -2.1719
O -0.0328 3.4335 1.0485
C -0.2861 -0.9604 -0.6213
N -0.3048 -1.0172 0.8541
C 1.0754 -1.2366 -1.2422
H -2.6058 1.2377 -1.6012
N -0.8212 0.2726 -1.1823
H 0.2863 -3.1012 0.8042
C 2.3595 0.3778 -0.1100
H 0.5517 -0.7444 1.3201
C 1.9566 2.2194 1.0710
C -0.6029 -2.4680 0.7971
H -2.4713 0.5378 0.0277
C 3.5285 0.6987 0.5721
C -2.2652 0.3735 -1.0359
N -2.9128 -0.8278 -1.5426
H -2.9640 -1.6820 0.3974
H -0.4381 4.2131 1.4467
H 0.4748 1.3290 -0.1962
H -3.2163 -2.8081 -0.9448
N 1.4156 1.3148 0.2001
O 1.6326 4.1736 2.3661
H -1.3051 -2.8094 1.5566
C 1.2167 3.3642 1.5746
C 3.2664 1.8501 1.3316
H 4.4453 0.1395 0.5098
H 3.9346 2.3798 1.9870
H -0.9018 -2.9768 -1.3855
N 2.2003 -0.6860 -0.9850
H -3.9087 -0.6728 -1.6245